## Reaction enthalpies from bond strengths, calculated (isolated molecules, 298.15 K, bond dissociation enthalpies in kcal/mol, ±0.5 kcal/mol)

CSC(O)C(=O)OCC=O + S → CSC(O)S + O=CCOC=O
Broken: C-C in CSC(O)C(=O)OCC=O 87.8, S-H in S 90.9
Formed: C-S in CSC(O)S 68.1, C-H in O=CCOC=O 100.5
ΔH = 178.7 - 168.6 = 10.1 kcal/mol